Relaxed molecules, calculated positions (Å). Atoms in the order of the SMILES, hydrogens last

**O=C(/C=C/[C@H](O)C1CCC1)[C@H]1CO1**

27
O=C(/C=C/[C@H](O)C1CCC1)[C@H]1CO1
O -0.626 -1.677 2.868
C -1.395 -1.675 1.926
C -1.239 -0.807 0.738
C -0.239 0.077 0.688
C 0.038 0.983 -0.461
O -0.977 0.818 -1.436
C 1.414 0.711 -1.040
C 2.653 1.045 -0.181
C 3.344 1.560 -1.463
C 1.948 1.689 -2.112
C -2.591 -2.576 1.966
C -3.910 -2.049 1.595
O -3.199 -2.913 0.719
H -1.936 -0.910 -0.080
H 0.445 0.137 1.528
H 0.032 2.017 -0.087
H -0.730 1.338 -2.205
H 1.451 -0.319 -1.401
H 3.124 0.233 0.368
H 2.437 1.863 0.507
H 3.952 2.458 -1.386
H 3.928 0.775 -1.939
H 1.845 1.414 -3.159
H 1.538 2.690 -1.960
H -2.525 -3.378 2.690
H -3.992 -1.023 1.260
H -4.788 -2.478 2.059

Double bonds: O1=C2, C3=C4

C5 [C@H]: H16, O6, C7 anticlockwise seen from C4
C3=C4 E: C2 and C5 on opposite sides

**CC#C[C@H]1C=C1Br**

12
CC#C[C@H]1C=C1Br
C -2.683 0.057 0.085
C -1.249 -0.031 -0.174
C -0.062 -0.100 -0.387
C 1.360 -0.185 -0.640
C 2.322 0.801 0.031
C 2.318 -0.405 0.485
Br 2.918 -1.636 1.714
H -3.010 -0.754 0.733
H -3.245 -0.004 -0.845
H -2.930 0.999 0.570
H 1.620 -0.566 -1.622
H 2.640 1.825 0.048

Double bond: C5=C6
Triple bond: C2#C3